Distorted molecules: computed positions (Å) and forces (meV/Å, ±9); atoms in the order of the SMILES, hydrogens last

CS(=O)(=O)c1ncccc1CCO

Energy above the relaxed shape: 378 meV

atom x y z Fx Fy Fz
C1 -0.670 -2.818 1.661 -2032 -89 535
S2 -0.759 -1.910 0.151 2739 389 1187
O3 -0.111 -2.681 -0.864 -232 -329 -379
O4 -2.037 -1.350 -0.055 -1661 128 -224
C5 0.339 -0.529 0.541 -396 387 -2064
N6 0.924 -0.526 1.708 -418 -1098 815
C7 1.727 0.462 2.004 931 753 1152
C8 1.990 1.497 1.124 1239 1169 786
C9 1.431 1.495 -0.127 -471 -353 -952
C10 0.554 0.433 -0.471 750 1184 794
C11 -0.106 0.487 -1.801 295 -2940 -760
C12 -1.350 1.269 -1.834 -1683 988 -180
O13 -0.956 2.629 -1.629 -645 402 144
H14 -1.353 -3.666 1.467 406 216 119
H15 -1.126 -2.212 2.481 569 -423 -698
H16 0.320 -3.157 1.904 315 68 -134
H17 2.198 0.447 3.009 -378 -17 -788
H18 2.672 2.313 1.445 -573 -710 -319
H19 1.677 2.292 -0.860 -395 -723 592
H20 0.581 0.837 -2.561 227 412 16
H21 -0.319 -0.565 -2.130 -28 853 266
H22 -2.068 0.962 -1.038 546 16 -571
H23 -1.863 1.192 -2.827 438 -172 746
H24 -1.765 3.133 -1.459 458 -112 -82

COC(=O)C[C@@H](C=O)CO

Energy above the relaxed shape: 1638 meV

atom x y z Fx Fy Fz
C1 0.745 -3.160 1.610 4208 -1455 -2532
O2 0.253 -2.369 0.603 -1080 1450 -1798
C3 0.271 -1.012 0.795 -1594 -3981 -4467
O4 0.666 -0.538 1.754 2087 2839 5052
C5 -0.348 -0.362 -0.382 -2938 3114 2618
C6 -0.468 1.232 -0.144 3606 -1712 867
C7 1.033 1.766 -0.135 -1765 1288 -1943
O8 1.354 2.606 -0.977 259 -1094 1258
C9 -1.331 1.881 -1.151 1515 4589 -833
O10 -0.835 1.715 -2.475 -6571 -3712 418
H11 0.251 -3.041 2.465 -1882 656 3637
H12 0.603 -4.190 1.250 327 380 266
H13 1.865 -2.918 1.732 -1609 -651 171
H14 -1.411 -0.668 -0.371 543 -340 -335
H15 0.069 -0.540 -1.292 1216 -843 -2369
H16 -0.715 1.373 0.902 -820 55 140
H17 1.727 1.395 0.635 -131 0 -157
H18 -2.323 1.568 -1.047 -1427 -780 -385
H19 -1.383 3.094 -1.044 163 -2736 508
H20 -0.050 2.083 -2.521 5893 2935 -116

COC1=C[C@@H](N(C)C)C1

Energy above the relaxed shape: 5212 meV

atom x y z Fx Fy Fz
C1 3.086 0.377 1.667 7519 -3218 -4482
O2 2.786 -0.457 0.487 368 1171 568
C3 1.469 -0.448 0.289 7268 5936 9036
C4 0.464 0.178 0.899 -552 226 2524
C5 -0.476 -0.548 -0.040 -5091 3450 3284
N6 -1.214 0.452 -0.829 -1228 -1623 949
C7 -2.024 -0.338 -1.755 2410 5793 -224
C8 -2.106 1.150 0.075 -1861 -1186 -882
C9 0.729 -0.901 -0.603 -1658 -12297 -16292
H10 4.340 0.225 1.782 -3344 252 -267
H11 3.039 1.371 1.571 -1272 3559 -666
H12 2.716 -0.096 2.424 -2593 -2025 4703
H13 0.384 0.718 1.818 -256 330 288
H14 -1.172 -1.317 0.483 1139 870 -1070
H15 -2.448 0.312 -2.448 -814 1419 -1289
H16 -1.378 -0.855 -2.271 3171 -3245 -2742
H17 -2.759 -0.865 -1.435 -4497 -3667 3025
H18 -2.850 0.443 0.627 1276 1129 -545
H19 -1.568 1.798 0.680 1063 633 1749
H20 -2.684 1.846 -0.511 -626 21 -413
H21 0.796 -2.179 -0.742 49 2690 274
H22 0.922 -0.629 -1.766 -471 -217 2474

CC#CCC(=O)CCOC

Energy above the relaxed shape: 4785 meV

atom x y z Fx Fy Fz
C1 -3.575 1.877 -1.357 -4663 3838 1778
C2 -2.253 1.612 -1.335 11340 -2363 439
C3 -0.957 1.416 -1.307 -15475 3002 -614
C4 0.200 0.844 -1.320 9443 1043 -1076
C5 0.876 1.051 0.054 -13507 -10025 -2025
O6 1.750 1.610 0.276 16824 11634 1884
C7 0.363 0.348 1.242 -4114 -6054 -1860
C8 1.224 -0.995 1.524 2428 6907 2494
O9 1.316 -1.728 0.471 -1909 -1814 -4853
C10 2.119 -2.787 0.587 3539 -3527 1841
H11 -4.241 1.172 -1.773 -409 -1070 -602
H12 -3.757 2.842 -1.857 -20 -313 -449
H13 -4.036 2.181 -0.348 845 -889 -889
H14 0.880 1.511 -2.030 -761 -923 1259
H15 0.469 -0.083 -1.731 -727 -1857 -175
H16 -0.674 -0.098 0.898 1429 640 1008
H17 0.153 0.916 2.088 287 1109 1329
H18 2.320 -0.596 1.711 -1653 -475 486
H19 0.871 -1.454 2.395 -669 -991 1403
H20 2.207 -3.444 -0.305 -595 901 270
H21 3.223 -2.501 0.840 -1644 -60 -388
H22 1.855 -3.516 1.463 11 1288 -1258

C=C(O)Cc1ccc(OC)cc1

Energy above the relaxed shape: 656 meV

atom x y z Fx Fy Fz
C1 -1.678 -2.261 -1.164 3544 -1247 -1711
C2 -2.526 -1.598 -0.479 -3991 599 1453
O3 -3.876 -2.007 -0.305 1178 -153 -522
C4 -2.358 -0.326 0.226 635 595 57
C5 -0.987 0.239 0.170 2492 -265 509
C6 -0.560 1.070 -0.893 -1740 -618 333
C7 0.707 1.543 -0.990 2194 71 1702
C8 1.667 1.207 0.045 -1704 725 -2951
O9 2.899 1.723 -0.145 -722 535 -890
C10 3.854 1.406 0.772 1568 -1420 1850
C11 1.271 0.343 1.025 3900 124 1751
C12 0.044 -0.159 1.115 -5242 -281 -929
H13 -1.891 -3.184 -1.659 -286 -394 -151
H14 -0.634 -1.914 -1.241 -784 -132 40
H15 -3.986 -2.826 -0.812 -12 375 277
H16 -3.069 0.376 -0.170 -394 367 -284
H17 -2.642 -0.480 1.240 -296 -152 955
H18 -1.292 1.351 -1.653 165 -77 175
H19 1.019 2.215 -1.768 57 56 -220
H20 4.059 0.283 0.807 -164 1315 -80
H21 4.784 1.934 0.536 -325 -187 -227
H22 3.569 1.722 1.794 20 -163 -312
H23 2.019 0.052 1.784 -530 152 -439
H24 -0.285 -0.793 1.948 436 175 -388

CC(=O)Nc1ncccc1OC(C)=O

Energy above the relaxed shape: 9528 meV

atom x y z Fx Fy Fz
C1 3.465 -0.563 0.031 -213 4150 -1362
C2 2.474 -1.115 -0.762 -8297 395 -9025
O3 2.476 -1.572 -1.949 3257 -576 2870
N4 1.011 -0.736 -0.699 4470 -926 -51
C5 0.498 -0.212 0.357 2435 550 8588
N6 1.148 -0.027 1.713 -939 -331 -1380
C7 0.381 0.410 2.893 16074 -2946 -1792
C8 -0.746 0.805 2.879 -10618 -1224 -8525
C9 -1.562 0.449 1.663 8958 -1887 -565
C10 -0.787 -0.131 0.523 -10015 2330 590
O11 -1.552 -0.497 -0.669 -1147 3170 -162
C12 -2.337 0.839 -1.391 2931 2919 5941
C13 -2.764 0.351 -2.730 -2925 -4215 4703
O14 -2.310 1.966 -0.722 -642 -6863 -4682
H15 4.285 -0.862 -0.481 3203 219 -1497
H16 3.300 0.491 0.363 264 -1072 -621
H17 3.444 -1.144 0.788 162 -3414 6212
H18 0.425 -1.093 -1.467 672 389 882
H19 1.160 0.688 3.712 -1523 -969 -1297
H20 -1.305 1.266 3.462 -4065 3986 6107
H21 -2.485 0.770 1.603 -4599 1041 -616
H22 -2.045 -0.220 -3.183 2101 -1209 -827
H23 -3.675 -0.593 -2.493 2309 3400 -857
H24 -2.966 1.173 -3.244 -1852 3081 -2634